**Acidities, computed (gas phase, 298.15 K, ±0.5 kcal/mol)**

**O=CCC(=O)OCCO**

ion formed	atom	deprotonation enthalpy (kcal/mol)
O=C[CH-]C(=O)OCCO	C	332.3

**CN1CCN(O)CC1**

ion formed	atom	deprotonation enthalpy (kcal/mol)
CN1CCN([O-])CC1	O	374.0